Calculated positions (Å), a relaxed molecule. Atoms in the order of the SMILES, hydrogens last

atom x y z
C1 -5.132 0.511 -4.679
O2 -4.593 1.382 -3.704
C3 -3.545 0.915 -2.978
C4 -2.979 -0.346 -3.127
C5 -1.899 -0.708 -2.323
C6 -1.365 0.153 -1.367
C7 -0.236 -0.297 -0.555
C8 0.303 0.352 0.490
C9 1.432 -0.099 1.301
C10 2.190 -1.244 1.005
C11 3.242 -1.634 1.808
C12 3.579 -0.889 2.943
O13 4.633 -1.356 3.665
C14 4.988 -0.624 4.820
C15 2.849 0.251 3.257
C16 1.790 0.630 2.433
C17 -1.952 1.424 -1.241
C18 -3.021 1.798 -2.027
H19 -4.384 0.251 -5.431
H20 -5.946 1.052 -5.150
H21 -5.517 -0.402 -4.222
H22 -3.358 -1.048 -3.852
H23 -1.466 -1.693 -2.445
H24 0.175 -1.258 -0.845
H25 -0.128 1.299 0.800
H26 1.958 -1.835 0.130
H27 3.824 -2.515 1.577
H28 4.164 -0.592 5.536
H29 5.830 -1.147 5.259
H30 5.284 0.395 4.566
H31 3.086 0.846 4.124
H32 1.224 1.518 2.686
H33 -1.561 2.131 -0.523
H34 -3.470 2.776 -1.930

Bonds of each atom but hydrogen, with their lengths:
C1: O2 1.414, H19 1.092, H20 1.085, H21 1.091
O2: C1 1.414, C3 1.358
C3: O2 1.358, C4 1.390, C18 1.400
C4: C3 1.390, C5 1.394, H22 1.078
C5: C4 1.394, C6 1.393, H23 1.083
C6: C5 1.393, C7 1.462, C17 1.406
C7: C6 1.462, C8 1.343, H24 1.085
C8: C7 1.343, C9 1.461, H25 1.086
C9: C8 1.461, C10 1.405, C16 1.393
C10: C9 1.405, C11 1.380, H26 1.081
C11: C10 1.380, C12 1.399, H27 1.081
C12: C11 1.399, O13 1.360, C15 1.390
O13: C12 1.360, C14 1.413
C14: O13 1.413, H28 1.092, H29 1.084, H30 1.091
C15: C12 1.390, C16 1.394, H31 1.078
C16: C9 1.393, C15 1.394, H32 1.083
C17: C6 1.406, C18 1.379, H33 1.081
C18: C3 1.400, C17 1.379, H34 1.081

Double bond: C7=C8
Aromatic bonds: C3:C4, C3:C18, C4:C5, C5:C6, C6:C17, C9:C10, C9:C16, C10:C11, C11:C12, C12:C15, C15:C16, C17:C18

C7=C8 E: C6 and C9 on opposite sides

SMILES: COc1ccc(/C=C/c2ccc(OC)cc2)cc1